**Conformers (computed, isolated molecules, atoms numbered as in the SMILES, hydrogens last, ±0.004 eV)**

CO[C@](O)(CC(C)=O)Oc1cnccn1

conformer,shape,energy above the lowest (eV)
1,C1-O2-C3-O4 -53°; O2-C3-O4-H19 171°; O2-C3-C5-C6 -66°; C3-C5-C6-C7 92°; O2-C3-O9-C10 -179°; hydrogen bond O4-H···N15 1.92 Å,0.000
2,C1-O2-C3-O4 -51°; O2-C3-O4-H19 -126°; O2-C3-C5-C6 149°; C3-C5-C6-C7 147°; O2-C3-O9-C10 -178°; hydrogen bond O4-H···O8 1.74 Å,0.023
3,C1-O2-C3-O4 180°; O2-C3-O4-H19 59°; O2-C3-C5-C6 46°; C3-C5-C6-C7 65°; O2-C3-O9-C10 -60°; hydrogen bond O4-H···N15 1.95 Å,0.032
4,C1-O2-C3-O4 -49°; O2-C3-O4-H19 174°; O2-C3-C5-C6 80°; C3-C5-C6-C7 -59°; O2-C3-O9-C10 -173°; hydrogen bond O4-H···N15 1.91 Å,0.039
5,C1-O2-C3-O4 -52°; O2-C3-O4-H19 173°; O2-C3-C5-C6 51°; C3-C5-C6-C7 49°; O2-C3-O9-C10 -173°; hydrogen bond O4-H···N15 1.91 Å,0.067

CO[C@](O)(C[C@H]1[C@H](N)C[C@]1(F)C(=O)NCO)NO

conformer,shape,energy above the lowest (eV)
1,C1-O2-C3-O4 -51°; O2-C3-O4-H22 -61°; O2-C3-C5-C6 62°; C3-C5-C6-C7 72°; C6-C7-N8-H27 178°; hydrogen bond O4-H···N8 1.90 Å,0.000
2,C1-O2-C3-O4 -169°; O2-C3-O4-H22 -49°; O2-C3-C5-C6 52°; C3-C5-C6-C7 69°; C6-C7-N8-H27 -57°; hydrogen bond O4-H···N8 1.92 Å; hydrogen bond O18-H···O4 2.08 Å,0.058
3,C1-O2-C3-O4 178°; O2-C3-O4-H22 66°; O2-C3-C5-C6 -176°; C3-C5-C6-C7 -175°; C6-C7-N8-H27 77°; hydrogen bond O4-H···O18 2.14 Å; hydrogen bond O16-H···O13 2.27 Å,0.177
4,C1-O2-C3-O4 -168°; O2-C3-O4-H22 61°; O2-C3-C5-C6 61°; C3-C5-C6-C7 174°; C6-C7-N8-H27 -43°; hydrogen bond O16-H···O13 2.29 Å,0.179

CO[C@](O)(C[C@@H]1[C@H](N)C[C@@]1(F)C(=O)NCO)NO

conformer,shape,energy above the lowest (eV)
1,C1-O2-C3-O4 43°; O2-C3-O4-H22 72°; O2-C3-C5-C6 -56°; C3-C5-C6-C7 -171°; C6-C7-N8-H27 71°; hydrogen bond O4-H···O18 2.11 Å; hydrogen bond O16-H···O13 2.30 Å,0.000
2,C1-O2-C3-O4 -164°; O2-C3-O4-H22 -86°; O2-C3-C5-C6 162°; C3-C5-C6-C7 -70°; C6-C7-N8-H27 -60°; hydrogen bond O4-H···N8 1.93 Å; hydrogen bond O18-H···O4 2.08 Å,0.044
3,C1-O2-C3-O4 -54°; O2-C3-O4-H22 -49°; O2-C3-C5-C6 73°; C3-C5-C6-C7 -161°; C6-C7-N8-H27 72°; hydrogen bond O4-H···O13 2.08 Å; hydrogen bond O16-H···O13 2.29 Å,0.091
4,C1-O2-C3-O4 51°; O2-C3-O4-H22 66°; O2-C3-C5-C6 -64°; C3-C5-C6-C7 -175°; C6-C7-N8-H27 -178°; hydrogen bond O16-H···O2 2.02 Å,0.120
5,C1-O2-C3-O4 62°; O2-C3-O4-H22 157°; O2-C3-C5-C6 -59°; C3-C5-C6-C7 -80°; C6-C7-N8-H27 -174°; hydrogen bond O4-H···O18 2.14 Å; hydrogen bond O18-H···N8 1.91 Å,0.138

CO[C@](O)(CN)n1nccn1

conformer,shape,energy above the lowest (eV)
1,C1-O2-C3-O4 -57°; O2-C3-O4-H15 105°; O2-C3-C5-N6 -177°; C3-C5-N6-H18 67°; O2-C3-N7-N8 67°; hydrogen bond O4-H···N11 1.98 Å,0.000
2,C1-O2-C3-O4 -56°; O2-C3-O4-H15 110°; O2-C3-C5-N6 65°; C3-C5-N6-H18 -60°; O2-C3-N7-N8 -113°; hydrogen bond O4-H···N8 1.97 Å,0.031
3,C1-O2-C3-O4 -58°; O2-C3-O4-H15 115°; O2-C3-C5-N6 -180°; C3-C5-N6-H18 -73°; O2-C3-N7-N8 -117°; hydrogen bond O4-H···N8 1.95 Å,0.040
4,C1-O2-C3-O4 -56°; O2-C3-O4-H15 -84°; O2-C3-C5-N6 74°; C3-C5-N6-H18 162°; O2-C3-N7-N8 -92°; hydrogen bond O4-H···N6 2.04 Å,0.071
5,C1-O2-C3-O4 61°; O2-C3-O4-H15 74°; O2-C3-C5-N6 -173°; C3-C5-N6-H18 -52°; O2-C3-N7-N8 86°; hydrogen bond O4-H···N11 2.16 Å,0.085

CO[C@](O)(CO)[C@H](C)c1nccnc1/C=C/n1ccnn1

conformer,shape,energy above the lowest (eV)
1,C1-O2-C3-O4 40°; O2-C3-O4-H25 133°; O2-C3-C5-O6 171°; C3-C5-O6-H28 -55°; O2-C3-C7-C8 -56°; hydrogen bond O4-H···N10 1.93 Å,0.000
2,C1-O2-C3-O4 71°; O2-C3-O4-H25 -88°; O2-C3-C5-O6 -49°; C3-C5-O6-H28 -57°; O2-C3-C7-C8 171°; hydrogen bond O6-H···N10 1.94 Å,0.031
3,C1-O2-C3-O4 68°; O2-C3-O4-H25 49°; O2-C3-C5-O6 78°; C3-C5-O6-H28 47°; O2-C3-C7-C8 -172°; hydrogen bond O6-H···O4 2.14 Å,0.054
4,C1-O2-C3-O4 69°; O2-C3-O4-H25 -87°; O2-C3-C5-O6 -46°; C3-C5-O6-H28 -45°; O2-C3-C7-C8 167°; hydrogen bond O6-H···N10 1.85 Å,0.063
5,C1-O2-C3-O4 171°; O2-C3-O4-H25 -38°; O2-C3-C5-O6 -79°; C3-C5-O6-H28 -74°; O2-C3-C7-C8 -48°; hydrogen bond O6-H···N10 2.02 Å,0.093

CO[C@](O)(CO)[C@H](C)c1nccnc1/C=C\n1ccnn1

conformer,shape,energy above the lowest (eV)
1,C1-O2-C3-O4 62°; O2-C3-O4-H25 89°; O2-C3-C5-O6 -173°; C3-C5-O6-H28 -57°; O2-C3-C7-C8 74°; hydrogen bond O4-H···N10 1.99 Å,0.000
2,C1-O2-C3-O4 163°; O2-C3-O4-H25 156°; O2-C3-C5-O6 -78°; C3-C5-O6-H28 -122°; O2-C3-C7-C8 -58°; hydrogen bond O4-H···N10 1.98 Å; hydrogen bond O6-H···N21 1.98 Å,0.007
3,C1-O2-C3-O4 56°; O2-C3-O4-H25 90°; O2-C3-C5-O6 -175°; C3-C5-O6-H28 -56°; O2-C3-C7-C8 75°; hydrogen bond O4-H···N10 2.01 Å,0.011
4,C1-O2-C3-O4 61°; O2-C3-O4-H25 161°; O2-C3-C5-O6 81°; C3-C5-O6-H28 34°; O2-C3-C7-C8 -55°; hydrogen bond O4-H···N10 1.89 Å; hydrogen bond O6-H···O4 2.08 Å,0.052
5,C1-O2-C3-O4 65°; O2-C3-O4-H25 -99°; O2-C3-C5-O6 90°; C3-C5-O6-H28 157°; O2-C3-C7-C8 179°; hydrogen bond O4-H···O6 1.92 Å,0.166